Isomers, calculated (isolated molecules, 298.15 K):

C11H9ClF2O (±0.2 kcal/mol)

| isomer | ΔH relative to the lowest isomer listed (kcal/mol) |
| --- | --- |
| O=C[C@H](/C=C/C(F)F)c1ccc(Cl)cc1 | 0.0 |
| O=C[C@H](/C=C\C(F)F)c1ccc(Cl)cc1 | 2.0 |

C20H28OS (±0.9 kcal/mol)

| isomer | ΔH relative to the lowest isomer listed (kcal/mol) |
| --- | --- |
| c1ccc(O[C@H]2CC[C@H]3CCCC[C@H]3S[C@H]3CCC[C@H]23)cc1 | 0.0 |
| CC(C)[C@H]1C[C@H]2CCS[C@]21OC[C@@H]1CCCc2ccccc21 | 7.4 |
| CCc1cccc(S[C@H]2CC[C@@]3(C(C)(C)C)CC[C@@]23C=O)c1 | 12.0 |

C5H5FO2 (±0.18 kcal/mol)

| isomer | ΔH relative to the lowest isomer listed (kcal/mol) |
| --- | --- |
| O=C(O)/C=C/C=C/F | 0.0 |
| O=C(O)/C=C/C=C\F | 0.2 |
| O=C(O)/C=C\C=C/F | 0.9 |
| O=C(O)/C=C\C=C\F | 1.2 |

C9H11NOS (±0.2 kcal/mol)

| isomer | ΔH relative to the lowest isomer listed (kcal/mol) |
| --- | --- |
| C[S@](=O)/C=C/Cc1ccncc1 | 0.0 |
| C[S@](=O)/C=C\Cc1ccncc1 | 2.4 |